Computed enthalpies of isomers of C11H10N2O2S2 (gas phase, 298.15 K, ±0.012 eV)

isomer	ΔH relative to the lowest isomer listed (eV)
CS(=O)(=O)c1ccsc1/C=C/c1ccnnc1	0.000
CS(=O)(=O)c1ccsc1/C=C\c1ccnnc1	0.164